Molecules relaxed and distorted, calculated positions (bohr). Atoms in the order of the SMILES, hydrogens last

NCOC(=O)C[C@H]1CO1

Relaxed:
| atom | x (bohr) | y (bohr) | z (bohr) |
| --- | --- | --- | --- |
| N1 | 0.314 | -5.485 | -4.371 |
| C2 | -0.454 | -2.987 | -3.819 |
| O3 | 0.684 | -2.115 | -1.457 |
| C4 | 0.057 | 0.242 | -0.782 |
| O5 | -1.341 | 1.575 | -1.994 |
| C6 | 1.323 | 0.998 | 1.654 |
| C7 | 0.458 | 3.544 | 2.545 |
| C8 | -1.576 | 3.786 | 4.387 |
| O9 | 1.010 | 4.098 | 5.127 |
| H10 | 2.203 | -5.615 | -4.605 |
| H11 | -0.223 | -6.713 | -3.015 |
| H12 | 0.132 | -1.699 | -5.304 |
| H13 | -2.492 | -2.884 | -3.598 |
| H14 | 0.937 | -0.428 | 3.088 |
| H15 | 3.363 | 0.989 | 1.349 |
| H16 | 0.776 | 5.105 | 1.259 |
| H17 | -2.699 | 5.493 | 4.436 |
| H18 | -2.475 | 2.093 | 5.102 |

0.1896 hartree higher:
| atom | x (bohr) | y (bohr) | z (bohr) |
| --- | --- | --- | --- |
| N1 | 0.486 | -5.420 | -4.357 |
| C2 | -0.529 | -2.901 | -4.166 |
| O3 | 0.407 | -1.981 | -1.430 |
| C4 | -0.037 | 0.050 | -0.776 |
| O5 | -1.430 | 1.560 | -1.815 |
| C6 | 1.260 | 1.271 | 1.972 |
| C7 | 0.504 | 3.619 | 2.345 |
| C8 | -1.655 | 3.734 | 4.495 |
| O9 | 0.897 | 4.189 | 5.031 |
| H10 | 2.317 | -5.611 | -4.645 |
| H11 | 0.151 | -6.458 | -3.047 |
| H12 | -0.031 | -1.839 | -5.437 |
| H13 | -2.482 | -2.859 | -3.723 |
| H14 | 0.860 | -0.651 | 3.123 |
| H15 | 3.466 | 1.121 | 1.296 |
| H16 | 0.711 | 5.192 | 1.347 |
| H17 | -2.801 | 5.540 | 4.407 |
| H18 | -2.404 | 2.177 | 5.078 |

C[C@H]1C=C(Oc2ccccc2)C1

0.0094 hartree higher:
| atom | x (bohr) | y (bohr) | z (bohr) |
| --- | --- | --- | --- |
| C1 | -4.314 | 5.031 | -2.588 |
| C2 | -4.526 | 2.382 | -1.362 |
| C3 | -1.994 | 0.878 | -1.488 |
| C4 | -1.665 | 0.950 | 1.024 |
| O5 | 0.037 | 0.073 | 2.716 |
| C6 | 1.905 | -1.486 | 1.750 |
| C7 | 1.286 | -3.768 | 0.605 |
| C8 | 3.217 | -5.332 | -0.244 |
| C9 | 5.733 | -4.624 | 0.055 |
| C10 | 6.317 | -2.340 | 1.215 |
| C11 | 4.399 | -0.756 | 2.064 |
| C12 | -3.961 | 2.491 | 1.614 |
| H13 | -5.968 | 6.155 | -2.090 |
| H14 | -2.626 | 6.062 | -2.007 |
| H15 | -4.268 | 4.839 | -4.638 |
| H16 | -6.100 | 1.441 | -1.841 |
| H17 | -0.983 | 0.040 | -3.048 |
| H18 | -0.673 | -4.295 | 0.399 |
| H19 | 2.753 | -7.112 | -1.129 |
| H20 | 7.226 | -5.849 | -0.605 |
| H21 | 8.267 | -1.784 | 1.457 |
| H22 | 4.807 | 1.028 | 2.970 |
| H23 | -3.600 | 4.362 | 2.396 |
| H24 | -5.405 | 1.537 | 2.728 |

Relaxed:
| atom | x (bohr) | y (bohr) | z (bohr) |
| --- | --- | --- | --- |
| C1 | -4.314 | 5.031 | -2.588 |
| C2 | -4.388 | 2.464 | -1.318 |
| C3 | -1.994 | 0.878 | -1.488 |
| C4 | -1.665 | 0.950 | 1.024 |
| O5 | 0.037 | 0.073 | 2.716 |
| C6 | 1.905 | -1.486 | 1.750 |
| C7 | 1.286 | -3.768 | 0.605 |
| C8 | 3.217 | -5.332 | -0.244 |
| C9 | 5.733 | -4.624 | 0.055 |
| C10 | 6.317 | -2.340 | 1.215 |
| C11 | 4.399 | -0.756 | 2.064 |
| C12 | -3.961 | 2.491 | 1.614 |
| H13 | -5.968 | 6.155 | -2.090 |
| H14 | -2.626 | 6.062 | -2.007 |
| H15 | -4.268 | 4.839 | -4.638 |
| H16 | -6.100 | 1.441 | -1.841 |
| H17 | -0.983 | 0.040 | -3.048 |
| H18 | -0.673 | -4.295 | 0.399 |
| H19 | 2.753 | -7.112 | -1.129 |
| H20 | 7.226 | -5.849 | -0.605 |
| H21 | 8.267 | -1.784 | 1.457 |
| H22 | 4.807 | 1.028 | 2.970 |
| H23 | -3.600 | 4.362 | 2.396 |
| H24 | -5.405 | 1.537 | 2.728 |

C[S@](=O)CC(=O)[C@H](O)Oc1ccccc1

Relaxed:
| atom | x (bohr) | y (bohr) | z (bohr) |
| --- | --- | --- | --- |
| C1 | 2.761 | 5.455 | 1.617 |
| S2 | 3.794 | 3.623 | 4.276 |
| O3 | 4.875 | 1.235 | 3.241 |
| C4 | 0.697 | 2.861 | 5.567 |
| C5 | -1.250 | 2.086 | 3.622 |
| O6 | -3.041 | 3.422 | 3.162 |
| C7 | -0.916 | -0.452 | 2.233 |
| O8 | 0.911 | -1.987 | 3.274 |
| O9 | -0.418 | 0.256 | -0.286 |
| C10 | -0.903 | -1.502 | -2.136 |
| C11 | -1.056 | -0.557 | -4.586 |
| C12 | -1.551 | -2.185 | -6.578 |
| C13 | -1.900 | -4.757 | -6.137 |
| C14 | -1.733 | -5.676 | -3.688 |
| C15 | -1.219 | -4.068 | -1.666 |
| H16 | 1.570 | 6.996 | 2.285 |
| H17 | 1.743 | 4.239 | 0.308 |
| H18 | 4.462 | 6.197 | 0.738 |
| H19 | 0.028 | 4.546 | 6.541 |
| H20 | 1.075 | 1.348 | 6.911 |
| H21 | -2.717 | -1.457 | 2.337 |
| H22 | 2.545 | -1.128 | 3.117 |
| H23 | -0.806 | 1.449 | -4.888 |
| H24 | -1.678 | -1.440 | -8.475 |
| H25 | -2.291 | -6.021 | -7.689 |
| H26 | -1.974 | -7.673 | -3.328 |
| H27 | -1.008 | -4.815 | 0.219 |

0.3451 hartree higher:
| atom | x (bohr) | y (bohr) | z (bohr) |
| --- | --- | --- | --- |
| C1 | 2.801 | 5.306 | 1.403 |
| S2 | 3.894 | 3.382 | 4.397 |
| O3 | 4.783 | 1.263 | 3.141 |
| C4 | 0.558 | 2.897 | 5.695 |
| C5 | -1.395 | 2.158 | 3.432 |
| O6 | -3.118 | 3.285 | 3.165 |
| C7 | -0.862 | -0.775 | 2.310 |
| O8 | 1.298 | -2.024 | 3.202 |
| O9 | -0.390 | 0.306 | -0.214 |
| C10 | -0.936 | -1.717 | -1.997 |
| C11 | -1.036 | -0.824 | -4.554 |
| C12 | -1.539 | -2.282 | -6.623 |
| C13 | -1.745 | -4.626 | -6.177 |
| C14 | -1.807 | -5.662 | -3.868 |
| C15 | -1.210 | -4.140 | -1.219 |
| H16 | 1.658 | 7.192 | 2.491 |
| H17 | 2.013 | 4.442 | 0.254 |
| H18 | 4.311 | 6.220 | 0.559 |
| H19 | -0.040 | 4.413 | 6.725 |
| H20 | 1.114 | 1.386 | 6.801 |
| H21 | -2.929 | -1.509 | 2.320 |
| H22 | 2.515 | -1.103 | 3.251 |
| H23 | -0.604 | 1.550 | -4.941 |
| H24 | -1.717 | -1.315 | -8.494 |
| H25 | -2.283 | -6.121 | -7.844 |
| H26 | -2.223 | -7.530 | -3.106 |
| H27 | -0.990 | -4.824 | 0.358 |

CP(C)/C=C/C=N\Cl

0.0618 hartree higher:
| atom | x (bohr) | y (bohr) | z (bohr) |
| --- | --- | --- | --- |
| C1 | -4.589 | -1.055 | -0.678 |
| P2 | -2.775 | 1.225 | 1.131 |
| C3 | -1.457 | -0.740 | 3.569 |
| C4 | 0.045 | 1.299 | -1.030 |
| C5 | 2.266 | 0.878 | -0.571 |
| C6 | 4.415 | 1.026 | -2.665 |
| N7 | 6.784 | 1.059 | -2.208 |
| Cl8 | 7.778 | 0.292 | 0.642 |
| H9 | -3.739 | -2.942 | -1.094 |
| H10 | -6.262 | -1.615 | 0.223 |
| H11 | -5.448 | -0.318 | -2.513 |
| H12 | -3.067 | -1.216 | 4.727 |
| H13 | -0.285 | -2.067 | 2.765 |
| H14 | -0.029 | 0.360 | 4.573 |
| H15 | -0.584 | 1.572 | -3.026 |
| H16 | 3.075 | 0.508 | 1.313 |
| H17 | 3.673 | 1.818 | -4.662 |

Relaxed:
| atom | x (bohr) | y (bohr) | z (bohr) |
| --- | --- | --- | --- |
| C1 | -4.641 | -1.142 | -0.744 |
| P2 | -2.701 | 1.230 | 0.893 |
| C3 | -1.428 | -0.689 | 3.477 |
| C4 | -0.048 | 1.308 | -1.248 |
| C5 | 2.393 | 0.942 | -0.644 |
| C6 | 4.359 | 1.230 | -2.531 |
| N7 | 6.767 | 0.967 | -2.352 |
| Cl8 | 7.837 | 0.159 | 0.644 |
| H9 | -3.613 | -2.901 | -1.055 |
| H10 | -6.313 | -1.526 | 0.392 |
| H11 | -5.264 | -0.391 | -2.555 |
| H12 | -2.987 | -1.227 | 4.706 |
| H13 | -0.490 | -2.390 | 2.787 |
| H14 | -0.102 | 0.416 | 4.598 |
| H15 | -0.504 | 1.852 | -3.177 |
| H16 | 2.965 | 0.421 | 1.245 |
| H17 | 3.773 | 1.740 | -4.434 |

C=C/C=C\C=C\c1ccc(C(F)(F)F)cc1

0.0228 hartree higher:
| atom | x (bohr) | y (bohr) | z (bohr) |
| --- | --- | --- | --- |
| C1 | 4.574 | 0.278 | 9.815 |
| C2 | 3.119 | 0.195 | 7.635 |
| C3 | 0.374 | 0.637 | 7.674 |
| C4 | -1.247 | 0.612 | 5.687 |
| C5 | -0.466 | 0.294 | 3.080 |
| C6 | -2.106 | 0.386 | 1.176 |
| C7 | -1.546 | -0.009 | -1.469 |
| C8 | 0.802 | -0.539 | -2.467 |
| C9 | 1.318 | -0.757 | -5.021 |
| C10 | -0.793 | -0.389 | -6.729 |
| C11 | -0.240 | -0.769 | -9.452 |
| F12 | 2.074 | -0.626 | -10.168 |
| F13 | -1.495 | 1.057 | -10.829 |
| F14 | -1.280 | -2.891 | -10.320 |
| C15 | -3.128 | 0.198 | -5.773 |
| C16 | -3.558 | 0.409 | -3.266 |
| H17 | 3.627 | 0.572 | 11.589 |
| H18 | 6.531 | 0.031 | 9.663 |
| H19 | 4.020 | -0.049 | 5.874 |
| H20 | -0.373 | 0.870 | 9.569 |
| H21 | -3.240 | 0.842 | 6.074 |
| H22 | 1.601 | -0.032 | 2.664 |
| H23 | -4.032 | 0.688 | 1.600 |
| H24 | 2.399 | -0.803 | -1.162 |
| H25 | 3.126 | -1.205 | -5.641 |
| H26 | -4.642 | 0.391 | -7.137 |
| H27 | -5.409 | 0.803 | -2.570 |

Relaxed:
| atom | x (bohr) | y (bohr) | z (bohr) |
| --- | --- | --- | --- |
| C1 | 4.522 | 0.272 | 9.767 |
| C2 | 3.104 | 0.237 | 7.669 |
| C3 | 0.386 | 0.580 | 7.714 |
| C4 | -1.172 | 0.594 | 5.691 |
| C5 | -0.431 | 0.272 | 3.083 |
| C6 | -2.116 | 0.343 | 1.176 |
| C7 | -1.569 | 0.056 | -1.515 |
| C8 | 0.834 | -0.536 | -2.450 |
| C9 | 1.256 | -0.773 | -5.025 |
| C10 | -0.725 | -0.421 | -6.716 |
| C11 | -0.325 | -0.738 | -9.500 |
| F12 | 2.120 | -0.687 | -10.129 |
| F13 | -1.484 | 1.078 | -10.827 |
| F14 | -1.255 | -2.944 | -10.334 |
| C15 | -3.129 | 0.158 | -5.828 |
| C16 | -3.537 | 0.389 | -3.252 |
| H17 | 3.673 | 0.565 | 11.604 |
| H18 | 6.544 | 0.015 | 9.692 |
| H19 | 4.021 | -0.061 | 5.864 |
| H20 | -0.444 | 0.854 | 9.564 |
| H21 | -3.173 | 0.877 | 6.025 |
| H22 | 1.552 | -0.019 | 2.673 |
| H23 | -4.086 | 0.664 | 1.646 |
| H24 | 2.393 | -0.826 | -1.164 |
| H25 | 3.120 | -1.226 | -5.721 |
| H26 | -4.668 | 0.433 | -7.145 |
| H27 | -5.407 | 0.842 | -2.561 |

C=C/C=C/C=C/C=C\O

Relaxed:
| atom | x (bohr) | y (bohr) | z (bohr) |
| --- | --- | --- | --- |
| C1 | -4.451 | -6.750 | 2.675 |
| C2 | -3.374 | -4.461 | 2.834 |
| C3 | -1.977 | -3.293 | 0.796 |
| C4 | -0.892 | -0.993 | 0.965 |
| C5 | 0.504 | 0.180 | -1.057 |
| C6 | 1.596 | 2.479 | -0.880 |
| C7 | 2.992 | 3.659 | -2.903 |
| C8 | 4.103 | 5.941 | -2.798 |
| O9 | 4.133 | 7.548 | -0.801 |
| H10 | -4.315 | -7.861 | 0.964 |
| H11 | -5.480 | -7.552 | 4.243 |
| H12 | -3.538 | -3.390 | 4.572 |
| H13 | -1.807 | -4.351 | -0.953 |
| H14 | -1.065 | 0.060 | 2.719 |
| H15 | 0.677 | -0.869 | -2.812 |
| H16 | 1.389 | 3.477 | 0.903 |
| H17 | 3.167 | 2.641 | -4.664 |
| H18 | 5.117 | 6.718 | -4.389 |
| H19 | 3.219 | 6.811 | 0.582 |

0.0103 hartree higher:
| atom | x (bohr) | y (bohr) | z (bohr) |
| --- | --- | --- | --- |
| C1 | -4.451 | -6.750 | 2.675 |
| C2 | -3.374 | -4.461 | 2.834 |
| C3 | -1.977 | -3.293 | 0.796 |
| C4 | -0.892 | -0.993 | 0.965 |
| C5 | 0.504 | 0.180 | -1.057 |
| C6 | 1.596 | 2.479 | -0.880 |
| C7 | 3.006 | 3.579 | -3.044 |
| C8 | 4.103 | 5.941 | -2.798 |
| O9 | 4.133 | 7.548 | -0.801 |
| H10 | -4.315 | -7.861 | 0.964 |
| H11 | -5.480 | -7.552 | 4.243 |
| H12 | -3.538 | -3.390 | 4.572 |
| H13 | -1.807 | -4.351 | -0.953 |
| H14 | -1.065 | 0.060 | 2.719 |
| H15 | 0.677 | -0.869 | -2.812 |
| H16 | 1.389 | 3.477 | 0.903 |
| H17 | 3.167 | 2.641 | -4.664 |
| H18 | 5.117 | 6.718 | -4.389 |
| H19 | 3.219 | 6.811 | 0.582 |

O=C(O)[C@H]1CC[C@H](c2ccc(Cl)cc2)C1

Relaxed:
| atom | x (bohr) | y (bohr) | z (bohr) |
| --- | --- | --- | --- |
| O1 | 5.970 | 3.228 | 1.237 |
| C2 | 4.557 | 4.689 | 0.212 |
| O3 | 5.344 | 6.943 | -0.686 |
| C4 | 1.807 | 4.248 | -0.336 |
| C5 | 1.517 | 3.348 | -3.130 |
| C6 | -0.169 | 1.005 | -2.981 |
| C7 | 0.570 | -0.189 | -0.452 |
| C8 | -1.130 | -2.273 | 0.464 |
| C9 | -3.717 | -1.875 | 0.809 |
| C10 | -5.285 | -3.791 | 1.676 |
| C11 | -4.255 | -6.148 | 2.207 |
| Cl12 | -6.200 | -8.547 | 3.290 |
| C13 | -1.697 | -6.600 | 1.883 |
| C14 | -0.155 | -4.657 | 1.012 |
| C15 | 0.685 | 2.123 | 1.294 |
| H16 | 7.134 | 7.033 | -0.338 |
| H17 | 0.821 | 6.030 | -0.059 |
| H18 | 0.756 | 4.825 | -4.336 |
| H19 | 3.360 | 2.822 | -3.891 |
| H20 | 0.087 | -0.268 | -4.575 |
| H21 | -2.156 | 1.556 | -2.923 |
| H22 | 2.487 | -0.942 | -0.632 |
| H23 | -4.534 | -0.047 | 0.402 |
| H24 | -7.284 | -3.474 | 1.938 |
| H25 | -0.926 | -8.443 | 2.305 |
| H26 | 1.844 | -5.002 | 0.763 |
| H27 | -1.227 | 2.635 | 1.868 |
| H28 | 1.795 | 1.774 | 2.987 |

0.2157 hartree higher:
| atom | x (bohr) | y (bohr) | z (bohr) |
| --- | --- | --- | --- |
| O1 | 6.064 | 3.275 | 1.331 |
| C2 | 4.475 | 4.431 | 0.171 |
| O3 | 5.269 | 6.883 | -0.762 |
| C4 | 2.163 | 4.049 | -0.391 |
| C5 | 1.484 | 3.213 | -3.115 |
| C6 | -0.331 | 1.162 | -2.942 |
| C7 | 0.613 | 0.011 | -0.411 |
| C8 | -1.237 | -2.178 | 0.450 |
| C9 | -3.759 | -1.927 | 0.749 |
| C10 | -5.252 | -3.601 | 1.702 |
| C11 | -4.158 | -6.258 | 2.125 |
| Cl12 | -6.000 | -8.300 | 3.093 |
| C13 | -1.544 | -6.561 | 1.682 |
| C14 | -0.229 | -4.660 | 1.052 |
| C15 | 0.697 | 2.336 | 1.376 |
| H16 | 7.228 | 7.105 | -0.414 |
| H17 | 0.863 | 5.968 | 0.129 |
| H18 | 0.742 | 4.859 | -4.330 |
| H19 | 3.331 | 2.760 | -3.798 |
| H20 | -0.060 | -0.349 | -4.614 |
| H21 | -2.309 | 1.435 | -2.848 |
| H22 | 2.506 | -0.863 | -0.582 |
| H23 | -4.441 | -0.083 | 0.376 |
| H24 | -7.443 | -3.533 | 1.856 |
| H25 | -0.931 | -8.422 | 2.239 |
| H26 | 2.053 | -5.116 | 1.133 |
| H27 | -1.313 | 2.520 | 1.667 |
| H28 | 1.464 | 1.798 | 2.917 |